Bond strengths (computed, gas phase, 298.15 K, ±0.4 kcal/mol):

OCCOCBr:

| bond | radicals formed | bond dissociation enthalpy (kcal/mol) |
| --- | --- | --- |
| C-Br | [CH2]OCCO + bromine atom, [Br] | 69.3 |
| C-C | [CH2]O + [CH2]OCBr | 86.8 |
| C-O | [O]CCO + [CH2]Br | 87.5 |
| C-O | [CH2]CO + [O]CBr | 87.7 |
| C-H | O[CH]COCBr + hydrogen atom, [H] | 95.7 |
| C-O | hydroxyl radical, [OH] + [CH2]COCBr | 95.9 |
| C-H | OCCO[CH]Br + hydrogen atom, [H] | 97.1 |
| C-H | OC[CH]OCBr + hydrogen atom, [H] | 98.0 |
| O-H | [O]CCOCBr + hydrogen atom, [H] | 107.1 |

OCCOCC(F)(F)F:

| bond | radicals formed | bond dissociation enthalpy (kcal/mol) |
| --- | --- | --- |
| C-O | [O]CCO + [CH2]C(F)(F)F | 85.5 |
| C-C | [CH2]O + [CH2]OCC(F)(F)F | 86.0 |
| C-O | [CH2]CO + [O]CC(F)(F)F | 88.0 |
| C-C | [CH2]OCCO + F[C](F)F | 94.5 |
| C-H | O[CH]COCC(F)(F)F + hydrogen atom, [H] | 94.7 |
| C-O | hydroxyl radical, [OH] + [CH2]COCC(F)(F)F | 96.1 |
| C-H | OCCO[CH]C(F)(F)F + hydrogen atom, [H] | 96.2 |
| C-H | OC[CH]OCC(F)(F)F + hydrogen atom, [H] | 97.0 |
| O-H | [O]CCOCC(F)(F)F + hydrogen atom, [H] | 107.1 |
| C-F | OCCOC[C](F)F + fluorine atom, [F] | 127.2 |

OCCOCCO:

| bond | radicals formed | bond dissociation enthalpy (kcal/mol) |
| --- | --- | --- |
| C-C | [CH2]O + [CH2]OCCO | 85.2 |
| C-O | [CH2]CO + [O]CCO | 87.8 |
| C-O | hydroxyl radical, [OH] + [CH2]COCCO | 95.9 |
| C-H | O[CH]COCCO + hydrogen atom, [H] | 96.3 |
| C-H | OC[CH]OCCO + hydrogen atom, [H] | 96.6 |
| O-H | [O]CCOCCO + hydrogen atom, [H] | 106.7 |

OCCOCCc1ccccc1:

| bond | radicals formed | bond dissociation enthalpy (kcal/mol) |
| --- | --- | --- |
| C-C | [CH2]OCCO + benzyl radical, [CH2]c1ccccc1 | 75.2 |
| C-C | [CH2]O + [CH2]OCCc1ccccc1 | 85.2 |
| C-O | [O]CCO + [CH2]Cc1ccccc1 | 87.3 |
| C-O | [CH2]CO + [O]CCc1ccccc1 | 87.6 |
| C-H | OCCOC[CH]c1ccccc1 + hydrogen atom, [H] | 89.7 |
| C-H | O[CH]COCCc1ccccc1 + hydrogen atom, [H] | 93.6 |
| C-H | OCCO[CH]Cc1ccccc1 + hydrogen atom, [H] | 94.5 |
| C-H | OC[CH]OCCc1ccccc1 + hydrogen atom, [H] | 95.6 |
| C-O | hydroxyl radical, [OH] + [CH2]COCCc1ccccc1 | 96.2 |
| C-C | [CH2]COCCO + phenyl radical, [c]1ccccc1 | 103.6 |
| O-H | [O]CCOCCc1ccccc1 + hydrogen atom, [H] | 107.0 |
| C-H | OCCOCCc1[c]cccc1 + hydrogen atom, [H] | 111.9 |
| C-H | OCCOCCc1cc[c]cc1 + hydrogen atom, [H] | 112.5 |
| C-H | OCCOCCc1c[c]ccc1 + hydrogen atom, [H] | 112.6 |

OCCOCF:

| bond | radicals formed | bond dissociation enthalpy (kcal/mol) |
| --- | --- | --- |
| C-O | [CH2]CO + [O]CF | 85.7 |
| C-C | [CH2]O + [CH2]OCF | 86.8 |
| C-O | [O]CCO + [CH2]F | 94.5 |
| C-H | O[CH]COCF + hydrogen atom, [H] | 94.7 |
| C-O | hydroxyl radical, [OH] + [CH2]COCF | 96.0 |
| C-H | OC[CH]OCF + hydrogen atom, [H] | 98.3 |
| C-H | OCCO[CH]F + hydrogen atom, [H] | 100.0 |
| O-H | [O]CCOCF + hydrogen atom, [H] | 107.1 |
| C-F | [CH2]OCCO + fluorine atom, [F] | 116.0 |

OCCOCO:

| bond | radicals formed | bond dissociation enthalpy (kcal/mol) |
| --- | --- | --- |
| C-C | [CH2]O + [CH2]OCO | 86.3 |
| C-O | [CH2]CO + [O]CO | 86.9 |
| C-O | [O]CCO + [CH2]O | 90.3 |
| C-H | O[CH]COCO + hydrogen atom, [H] | 94.1 |
| C-O | hydroxyl radical, [OH] + [CH2]COCO | 96.5 |
| C-H | O[CH]OCCO + hydrogen atom, [H] | 97.4 |
| C-H | OC[CH]OCO + hydrogen atom, [H] | 97.5 |
| C-O | [CH2]OCCO + hydroxyl radical, [OH] | 98.4 |
| O-H | [O]COCCO + hydrogen atom, [H] | 105.6 |
| O-H | [O]CCOCO + hydrogen atom, [H] | 107.0 |

OCCOCc1ccccc1:

| bond | radicals formed | bond dissociation enthalpy (kcal/mol) |
| --- | --- | --- |
| C-O | [O]CCO + benzyl radical, [CH2]c1ccccc1 | 73.8 |
| C-H | OCCO[CH]c1ccccc1 + hydrogen atom, [H] | 84.4 |
| C-C | [CH2]O + [CH2]OCc1ccccc1 | 85.7 |
| C-O | [CH2]CO + [O]Cc1ccccc1 | 87.8 |
| C-H | O[CH]COCc1ccccc1 + hydrogen atom, [H] | 95.3 |
| C-O | hydroxyl radical, [OH] + [CH2]COCc1ccccc1 | 96.3 |
| C-H | OC[CH]OCc1ccccc1 + hydrogen atom, [H] | 96.6 |
| C-C | [CH2]OCCO + phenyl radical, [c]1ccccc1 | 99.6 |
| O-H | [O]CCOCc1ccccc1 + hydrogen atom, [H] | 106.5 |
| C-H | OCCOCc1c[c]ccc1 + hydrogen atom, [H] | 112.6 |
| C-H | OCCOCc1cc[c]cc1 + hydrogen atom, [H] | 112.9 |
| C-H | OCCOCc1[c]cccc1 + hydrogen atom, [H] | 113.0 |

OCOCC1CC1:

| bond | radicals formed | bond dissociation enthalpy (kcal/mol) |
| --- | --- | --- |
| C-O | [O]CO + [CH2]C1CC1 | 82.1 |
| C-O | [CH2]O + [O]CC1CC1 | 88.8 |
| C-H | OCO[CH]C1CC1 + hydrogen atom, [H] | 95.5 |
| C-H | O[CH]OCC1CC1 + hydrogen atom, [H] | 96.2 |
| C-C | [CH2]OCO + [CH]1CC1 | 96.5 |
| C-O | hydroxyl radical, [OH] + [CH2]OCC1CC1 | 97.6 |
| O-H | [O]COCC1CC1 + hydrogen atom, [H] | 104.9 |
| C-H | OCOC[C]1CC1 + hydrogen atom, [H] | 107.6 |
| C-H | OCOCC1[CH]C1 + hydrogen atom, [H] | 109.1 |